Calculated bonds broken and formed (gas phase, 298.15 K, bond dissociation enthalpies in kJ/mol, machine-learned potential, ±2 kJ/mol):

CCc1ccc(C2CC2)[nH]1 + ClCl (chlorine) -> ClC1CC1 (chlorocyclopropane) + CCc1ccc(Cl)[nH]1
Broken: C-C in CCc1ccc(C2CC2)[nH]1 501, Cl-Cl in ClCl (chlorine) 242
Formed: C-Cl in ClC1CC1 (chlorocyclopropane) 384, C-Cl in CCc1ccc(Cl)[nH]1 426
ΔH = 743 - 810 = -67 kJ/mol